Bonds broken and formed (computed, isolated molecules, 298.15 K, bond dissociation enthalpies in kJ/mol, ±1.8 kJ/mol)

CC(CO)CF + F -> OCF + CCCF; broken C-C in CC(CO)CF 360.9, F-H in F 570.3; formed C-F in OCF 487.8, C-H in CCCF 416.9; ΔH 931.2 - 904.7 = 26.5 kJ/mol